**Computed conformers (isolated molecules, atoms numbered as in the SMILES, hydrogens last, ±0.4 kJ/mol)**

C#C[C@H]1O[C@H]1NC(=O)[C@@H](OC)c1nnc[nH]1

conformer: shape | ΔE (kJ/mol)
1: O4-C5-N6-C7 -120°; C5-N6-C7-O8 -1°; N6-C7-C9-O10 5°; C7-C9-O10-C11 -158°; C7-C9-C12-N13 -147°; hydrogen bond N16-H···O8 2.09 Å | 0.0
2: O4-C5-N6-C7 -124°; C5-N6-C7-O8 0°; N6-C7-C9-O10 4°; C7-C9-O10-C11 -159°; C7-C9-C12-N13 -144°; hydrogen bond N16-H···O8 2.11 Å | 0.1
3: O4-C5-N6-C7 145°; C5-N6-C7-O8 18°; N6-C7-C9-O10 -6°; C7-C9-O10-C11 -166°; C7-C9-C12-N13 -133°; hydrogen bond N16-H···O8 2.16 Å | 4.8
4: O4-C5-N6-C7 -102°; C5-N6-C7-O8 -3°; N6-C7-C9-O10 -164°; C7-C9-O10-C11 -79°; C7-C9-C12-N13 60°; hydrogen bond N6-H···N13 2.06 Å | 4.8

C#C[C@H]1O[C@@H]1NC(=O)[C@@H](OC)c1nnc[nH]1

1: O4-C5-N6-C7 125°; C5-N6-C7-O8 4°; N6-C7-C9-O10 8°; C7-C9-O10-C11 -158°; C7-C9-C12-N13 -151°; hydrogen bond N16-H···O8 2.07 Å | 0.0
2: O4-C5-N6-C7 127°; C5-N6-C7-O8 0°; N6-C7-C9-O10 -164°; C7-C9-O10-C11 -79°; C7-C9-C12-N13 55°; hydrogen bond N6-H···N13 2.02 Å | 2.5

C#C[C@H]1O[C@H]2CCC[C@H](CN)[C@H]2S1

1: C8-C9-C10-N11 -61°; C9-C10-N11-H26 78°; O4 on C5 axial; C10 on C9 equatorial; S13 on C12 equatorial | 0.0
2: C8-C9-C10-N11 66°; C9-C10-N11-H26 -173°; O4 on C5 axial; C10 on C9 equatorial; S13 on C12 equatorial | 2.2
3: C8-C9-C10-N11 -66°; C9-C10-N11-H26 155°; O4 on C5 axial; C10 on C9 equatorial; S13 on C12 equatorial | 3.8
4: C8-C9-C10-N11 178°; C9-C10-N11-H26 68°; O4 on C5 axial; C10 on C9 equatorial; S13 on C12 equatorial | 9.0
5: C8-C9-C10-N11 60°; C9-C10-N11-H26 168°; O4 on C5 equatorial; C10 on C9 axial; S13 on C12 axial | 17.5